## Electron affinities of radicals (calculated, isolated molecules, 298.15 K, ±0.5 kcal/mol)

radical: anion; electron affinity (kcal/mol)
[C]#CCC(O)=CC#CC: [C-]#CCC(O)=CC#CC; 81.1
C#CCC([O])=CC#CC: C#CCC([O-])=CC#CC; 48.0
[CH2]C(=O)c1cnc(C=C)nc1: C=Cc1ncc(C([CH2-])=O)cn1; 57.2
[CH2]C(=O)OC(O)C(=O)OCN: [CH2-]C(=O)OC(O)C(=O)OCN; 59.0
CC(=O)O[C](O)C(=O)OCN: CC(=O)O[C-](O)C(=O)OCN; 39.4